# Computed bonds broken and formed (isolated molecules, 298.15 K, bond dissociation enthalpies in kJ/mol, from a machine-learned potential, ±2 kJ/mol)

C#CC1CCN(N)CC1 + bromine (BrBr) → NBr + C#CC1CCN(Br)CC1
Broken: N-N in C#CC1CCN(N)CC1 269.3, Br-Br in bromine (BrBr) 192.5
Formed: N-Br in NBr 217.8, N-Br in C#CC1CCN(Br)CC1 204.4
ΔH = 461.8 - 422.2 = 39.6 kJ/mol